# Calculated geometry and vibrations (isolated molecules, Å, at the energy minimum)

## CC(=O)C[C@H]1NC(=O)[C@@H]1CCO, C8H13NO3

25
CC(=O)C[C@H]1NC(=O)[C@@H]1CCO C8H13NO3
C 2.39 2.52 -1.63
C 1.19 1.81 -1.05
O 0.52 2.29 -0.16
C 0.87 0.44 -1.62
C -0.38 -0.15 -1.02
N -0.63 -1.55 -1.41
C -0.62 -2.04 -0.14
O -0.82 -3.14 0.32
C -0.30 -0.65 0.45
C -1.29 -0.08 1.45
C -1.27 -0.80 2.79
O -1.89 -2.07 2.75
H 2.24 2.68 -2.69
H 3.28 1.90 -1.52
H 2.53 3.47 -1.12
H 1.72 -0.22 -1.44
H 0.78 0.54 -2.71
H -1.24 0.49 -1.19
H -0.91 -1.98 -2.27
H 0.72 -0.61 0.84
H -1.03 0.97 1.60
H -2.30 -0.12 1.04
H -0.24 -0.88 3.14
H -1.82 -0.22 3.52
H -1.47 -2.61 2.08

Frequencies (harmonic, cm-1): 29, 54, 58, 83, 100, 153, 182, 194, 208, 280, 315, 340, 407, 467, 482, 507, 527, 591, 597, 704, 756, 808, 818, 854, 917, 936, 949, 988, 1014, 1050, 1099, 1111, 1124, 1141, 1183, 1192, 1198, 1217, 1251, 1264, 1296, 1336, 1348, 1385, 1396, 1402, 1408, 1424, 1460, 1464, 1475, 1486, 1487, 1517, 1770, 1830, 2986, 3028, 3037, 3046, 3064, 3065, 3084, 3094, 3096, 3116, 3167, 3618, 3703
Zero-point energy: 5.687 eV
Entropy at 298.15 K (vibrations below 60 cm^-1 counted as 60): 474.3 J/(mol K)
Rotational constants (GHz): 1.643, 0.535, 0.430

## O=S(=O)(N[C@H]1COc2ccccc2C1)[C@@H]1CC[C@H](F)C1, C14H18FNO3S

38
O=S(=O)(N[C@H]1COc2ccccc2C1)[C@@H]1CC[C@H](F)C1 C14H18FNO3S
O 1.30 -3.11 -0.35
S 1.55 -1.81 -0.87
O 1.96 -1.61 -2.23
N 0.22 -0.91 -0.59
C -0.29 0.03 -1.59
C -1.37 -0.63 -2.43
O -2.41 -1.13 -1.59
C -2.91 -0.23 -0.68
C -4.14 -0.56 -0.10
C -4.70 0.28 0.85
C -4.03 1.44 1.23
C -2.80 1.75 0.66
C -2.22 0.92 -0.30
C -0.89 1.25 -0.91
C 2.80 -1.08 0.16
C 2.45 -1.11 1.65
C 3.26 0.06 2.21
C 3.07 1.14 1.16
F 1.80 1.70 1.33
C 3.10 0.40 -0.18
H -0.49 -1.46 -0.13
H 0.54 0.30 -2.24
H -1.79 0.09 -3.14
H -0.99 -1.50 -2.96
H -4.64 -1.46 -0.42
H -5.65 0.03 1.29
H -4.46 2.10 1.98
H -2.27 2.64 0.97
H -1.01 2.04 -1.66
H -0.20 1.63 -0.15
H 3.67 -1.70 -0.05
H 2.70 -2.07 2.11
H 1.39 -0.92 1.79
H 2.93 0.40 3.19
H 4.32 -0.19 2.27
H 3.78 1.96 1.22
H 4.07 0.50 -0.65
H 2.36 0.84 -0.85

Frequencies (harmonic, cm-1): 15, 32, 46, 52, 58, 108, 152, 164, 176, 203, 228, 274, 306, 317, 326, 360, 384, 404, 422, 446, 450, 467, 518, 519, 543, 546, 583, 593, 610, 701, 721, 734, 760, 769, 793, 838, 851, 866, 868, 906, 924, 930, 944, 963, 971, 974, 993, 998, 1033, 1039, 1042, 1054, 1071, 1112, 1119, 1126, 1144, 1160, 1170, 1179, 1208, 1210, 1244, 1247, 1260, 1270, 1290, 1291, 1301, 1313, 1321, 1338, 1344, 1351, 1356, 1364, 1376, 1386, 1390, 1411, 1467, 1473, 1480, 1484, 1495, 1502, 1510, 1530, 1631, 1661, 3027, 3034, 3050, 3069, 3076, 3084, 3104, 3106, 3115, 3127, 3135, 3136, 3144, 3171, 3189, 3203, 3212, 3556
Zero-point energy: 8.499 eV
Entropy at 298.15 K (vibrations below 60 cm^-1 counted as 60): 562.1 J/(mol K)
Rotational constants (GHz): 0.512, 0.223, 0.183

## N#C[C@]1(F)CC[C@H](S)[C@H](B(O)O)N1, C6H10BFN2O2S

23
N#C[C@]1(F)CC[C@H](S)[C@H](B(O)O)N1 C6H10BFN2O2S
N -3.85 0.84 1.10
C -2.70 0.74 1.07
C -1.23 0.65 1.01
F -0.78 0.59 2.34
C -0.62 1.90 0.38
C 0.88 1.73 0.21
C 1.21 0.45 -0.55
S 0.74 0.55 -2.32
C 0.58 -0.75 0.16
B 0.80 -2.20 -0.46
O 0.31 -3.22 0.30
O 1.42 -2.47 -1.63
N -0.87 -0.52 0.28
H -0.85 2.75 1.02
H -1.10 2.06 -0.58
H 1.29 2.60 -0.32
H 1.36 1.68 1.19
H 2.29 0.31 -0.58
H -0.53 0.17 -2.14
H 1.03 -0.77 1.16
H 0.42 -4.07 -0.13
H 1.55 -1.68 -2.17
H -1.34 -1.34 0.65

Frequencies (harmonic, cm-1): 48, 75, 92, 126, 157, 187, 195, 206, 279, 313, 355, 365, 413, 439, 453, 511, 533, 554, 570, 581, 609, 658, 687, 706, 762, 780, 810, 900, 918, 938, 964, 998, 1035, 1064, 1070, 1091, 1143, 1153, 1206, 1229, 1260, 1285, 1308, 1330, 1353, 1379, 1391, 1422, 1451, 1483, 1492, 1517, 2300, 2685, 2962, 3046, 3072, 3072, 3108, 3127, 3541, 3721, 3852
Zero-point energy: 4.732 eV
Entropy at 298.15 K (vibrations below 60 cm^-1 counted as 60): 466.5 J/(mol K)
Rotational constants (GHz): 0.944, 0.545, 0.435

## N#C[C@]1(F)CC[C@H](S)[C@@H](B(O)O)N1, C6H10BFN2O2S

23
N#C[C@]1(F)CC[C@H](S)[C@@H](B(O)O)N1 C6H10BFN2O2S
N 2.58 -3.11 0.37
C 1.77 -2.29 0.33
C 0.73 -1.24 0.26
F 0.22 -1.13 1.58
C -0.44 -1.67 -0.62
C -1.46 -0.55 -0.72
C -0.80 0.76 -1.15
S -0.27 0.74 -2.89
C 0.36 1.11 -0.22
B -0.06 1.58 1.24
O 0.97 1.81 2.10
O -1.38 1.80 1.53
N 1.31 -0.03 -0.19
H -0.04 -1.92 -1.60
H -0.88 -2.57 -0.19
H -2.24 -0.83 -1.43
H -1.93 -0.40 0.26
H -1.54 1.56 -1.10
H 0.88 0.10 -2.68
H 0.91 1.93 -0.67
H 0.74 2.07 2.99
H -1.56 2.11 2.41
H 2.13 0.20 0.36

Frequencies (harmonic, cm-1): 60, 70, 104, 114, 155, 174, 196, 209, 271, 303, 335, 364, 412, 429, 433, 459, 480, 509, 556, 564, 572, 621, 697, 717, 733, 772, 819, 883, 918, 930, 953, 965, 985, 1026, 1065, 1080, 1137, 1164, 1184, 1220, 1238, 1294, 1307, 1335, 1359, 1382, 1392, 1394, 1422, 1484, 1497, 1513, 2302, 2696, 3042, 3062, 3072, 3092, 3115, 3128, 3544, 3864, 3876
Zero-point energy: 4.714 eV
Entropy at 298.15 K (vibrations below 60 cm^-1 counted as 60): 470.7 J/(mol K)
Rotational constants (GHz): 0.778, 0.692, 0.465

## NC(=O)CC(=O)CC1CC1, C7H11NO2

21
NC(=O)CC(=O)CC1CC1 C7H11NO2
N -1.83 -2.18 0.22
C -0.49 -2.17 -0.01
O 0.32 -2.71 0.71
C -0.09 -1.44 -1.29
C -0.60 -0.01 -1.29
O -1.78 0.22 -1.42
C 0.41 1.08 -1.04
C 1.01 0.89 0.34
C 1.37 2.09 1.15
C 0.17 1.27 1.53
H -2.42 -1.56 -0.30
H -2.14 -2.56 1.10
H 1.00 -1.49 -1.36
H -0.54 -1.95 -2.14
H 1.20 1.03 -1.80
H -0.09 2.04 -1.11
H 1.63 0.01 0.46
H 1.20 3.06 0.71
H 2.25 2.03 1.78
H 0.23 0.65 2.41
H -0.81 1.69 1.33

Frequencies (harmonic, cm-1): 26, 49, 59, 82, 165, 203, 308, 359, 394, 403, 432, 527, 545, 583, 639, 703, 783, 809, 838, 871, 884, 906, 966, 980, 1010, 1051, 1078, 1081, 1133, 1144, 1175, 1204, 1214, 1233, 1262, 1303, 1319, 1373, 1422, 1471, 1476, 1480, 1520, 1630, 1757, 1773, 3040, 3076, 3111, 3144, 3149, 3157, 3169, 3232, 3245, 3571, 3714
Zero-point energy: 4.788 eV
Entropy at 298.15 K (vibrations below 60 cm^-1 counted as 60): 426.6 J/(mol K)
Rotational constants (GHz): 1.889, 0.976, 0.804

## C=C[C@H]1CN[C@](C#Cn2nnc3c2[C@H](/C=N/O)C3)(C(N)=O)[C@H]1Cl, C14H15ClN6O2

38
C=C[C@H]1CN[C@](C#Cn2nnc3c2[C@H](/C=N/O)C3)(C(N)=O)[C@H]1Cl C14H15ClN6O2
C 5.93 -1.31 -0.07
C 5.05 -0.31 -0.10
C 3.69 -0.39 0.51
C 3.45 0.63 1.63
N 1.99 0.86 1.68
C 1.38 0.06 0.60
C 0.17 0.70 0.08
C -0.83 1.21 -0.32
N -1.97 1.77 -0.78
N -1.96 3.05 -1.37
N -3.17 3.36 -1.73
C -3.97 2.31 -1.38
C -3.25 1.33 -0.80
C -4.45 0.41 -0.55
C -4.44 -0.89 -1.26
N -4.73 -1.94 -0.61
O -4.69 -3.07 -1.44
C -5.29 1.57 -1.26
C 0.96 -1.34 1.13
N 0.85 -1.40 2.46
O 0.76 -2.26 0.36
C 2.50 -0.15 -0.42
Cl 2.73 1.33 -1.39
H 5.69 -2.26 0.40
H 6.91 -1.21 -0.51
H 5.31 0.62 -0.57
H 3.55 -1.40 0.91
H 3.81 0.26 2.58
H 3.97 1.57 1.41
H 1.78 1.84 1.50
H -4.70 0.27 0.49
H -4.20 -0.93 -2.33
H -4.88 -3.78 -0.83
H -5.76 1.27 -2.19
H -6.03 2.03 -0.60
H 1.04 -0.57 3.00
H 0.52 -2.25 2.89
H 2.29 -0.97 -1.11

Frequencies (harmonic, cm-1): 1, 20, 29, 42, 56, 62, 79, 81, 88, 99, 111, 148, 178, 189, 216, 243, 253, 268, 293, 309, 332, 361, 365, 371, 386, 408, 414, 447, 466, 477, 540, 541, 548, 605, 627, 643, 664, 679, 688, 696, 735, 766, 790, 801, 828, 846, 852, 895, 917, 940, 947, 967, 983, 1004, 1020, 1021, 1026, 1049, 1086, 1089, 1099, 1102, 1128, 1160, 1177, 1208, 1210, 1220, 1223, 1254, 1258, 1265, 1281, 1292, 1316, 1321, 1335, 1344, 1357, 1380, 1385, 1451, 1459, 1471, 1483, 1518, 1530, 1583, 1617, 1693, 1699, 1774, 2348, 3039, 3058, 3081, 3106, 3112, 3122, 3144, 3145, 3163, 3169, 3240, 3554, 3574, 3728, 3844
Zero-point energy: 7.848 eV
Entropy at 298.15 K (vibrations below 60 cm^-1 counted as 60): 662.5 J/(mol K)
Rotational constants (GHz): 0.399, 0.120, 0.103